# Conformers (calculated, gas phase, atoms numbered as in the SMILES, hydrogens last, machine-learned potential, ±0.1 kcal/mol)

## OB(O)[C@@]1(Cl)C[C@H]2SCCC[C@H]21

conformer	shape	relative energy (kcal/mol)
1	H13-O1-B2-O3 175°; O1-B2-O3-H14 172°; O1-B2-C4-Cl5 18°	0.00
2	H13-O1-B2-O3 178°; O1-B2-O3-H14 177°; O1-B2-C4-Cl5 6°	1.08
3	H13-O1-B2-O3 0°; O1-B2-O3-H14 175°; O1-B2-C4-Cl5 -160°	2.47
4	H13-O1-B2-O3 -3°; O1-B2-O3-H14 4°; O1-B2-C4-Cl5 -108°	8.66

## COP(=O)(CC(=O)NCNC(C)=O)OC

conformer	shape	relative energy (kcal/mol)
1	C1-O2-P3-O4 -37°; O2-P3-C5-C6 -69°; P3-C5-C6-O7 85°; C5-C6-N8-C9 22°; C6-N8-C9-N10 85°; hydrogen bond N10-H···O4 1.94 Å	0.00
2	C1-O2-P3-O4 -49°; O2-P3-C5-C6 -53°; P3-C5-C6-O7 -120°; C5-C6-N8-C9 -177°; C6-N8-C9-N10 66°	2.53
3	C1-O2-P3-O4 46°; O2-P3-C5-C6 -66°; P3-C5-C6-O7 95°; C5-C6-N8-C9 19°; C6-N8-C9-N10 90°; hydrogen bond N10-H···O4 1.96 Å	2.58
4	C1-O2-P3-O4 55°; O2-P3-C5-C6 -180°; P3-C5-C6-O7 -135°; C5-C6-N8-C9 -174°; C6-N8-C9-N10 154°; hydrogen bond N8-H···O4 2.02 Å	2.83
5	C1-O2-P3-O4 -32°; O2-P3-C5-C6 -179°; P3-C5-C6-O7 -134°; C5-C6-N8-C9 -171°; C6-N8-C9-N10 157°; hydrogen bond N8-H···O4 1.98 Å	3.95

## C[C@@]1([C@](C)(Cc2nn[nH]n2)[C@@H](NO)C(=O)F)C[C@@H](CCO)CS1

conformer	shape	relative energy (kcal/mol)
1	C1-C2-C3-C4 -50°; C2-C3-C5-C6 -180°; C3-C5-C6-N7 102°; C2-C3-C11-N12 92°; C3-C11-N12-O13 -178°; hydrogen bond N12-H···N7 2.10 Å	0.00
2	C1-C2-C3-C4 165°; C2-C3-C5-C6 60°; C3-C5-C6-N7 71°; C2-C3-C11-N12 62°; C3-C11-N12-O13 180°	0.63
3	C1-C2-C3-C4 71°; C2-C3-C5-C6 -62°; C3-C5-C6-N7 105°; C2-C3-C11-N12 167°; C3-C11-N12-O13 173°; hydrogen bond N12-H···N10 2.24 Å	0.73
4	C1-C2-C3-C4 -171°; C2-C3-C5-C6 -66°; C3-C5-C6-N7 113°; C2-C3-C11-N12 174°; C3-C11-N12-O13 -158°	2.40
5	C1-C2-C3-C4 -69°; C2-C3-C5-C6 -170°; C3-C5-C6-N7 121°; C2-C3-C11-N12 56°; C3-C11-N12-O13 53°	3.50